Bonds broken and formed (computed, gas phase, 298.15 K, bond dissociation enthalpies in kJ/mol, ±1.9 kJ/mol)

COCc1ncno1 + Cl -> ClCc1ncno1 + CO: ΔH 3.9 kJ/mol
  broken: C-O in COCc1ncno1 306.0, Cl-H in Cl 431.1
  formed: C-Cl in ClCc1ncno1 295.1, O-H in CO 438.1

C#CCC(C)C=O + C -> C#CC + CC(C)C=O: ΔH 5.8 kJ/mol
  broken: C-C in C#CCC(C)C=O 522.1, C-H in C 438.0
  formed: C-C in C#CC 528.0, C-H in CC(C)C=O 426.3

C=[N+]=[N-] + CCl -> CC=[N+]=[N-] + Cl: ΔH -30.3 kJ/mol
  broken: C-H in C=[N+]=[N-] 411.5, C-Cl in CCl 349.7
  formed: C-C in CC=[N+]=[N-] 360.4, H-Cl in Cl 431.1

O=CC=CC=CO + F -> O=CC=CC=CF + O: ΔH 19.2 kJ/mol
  broken: C-O in O=CC=CC=CO 466.2, F-H in F 570.3
  formed: C-F in O=CC=CC=CF 520.9, O-H in O 496.4

C=CC1CCOC1 + BrBr -> Br + C=CC1COC(Br)C1: ΔH -71.9 kJ/mol
  broken: H-C in C=CC1CCOC1 390.9, Br-Br in BrBr 192.5
  formed: H-Br in Br 364.7, C-Br in C=CC1COC(Br)C1 290.6